## Conformers, computed (isolated molecules, atoms numbered as in the SMILES, hydrogens last, from a machine-learned potential, ±0.004 eV)

### O[C@@H]1[C@H](CNc2cccnc2)CS[C@@H]1/N=C\[C@@H]1NC[C@H]2NCC[C@H]12

| conformer | shape | relative energy (eV) |
| --- | --- | --- |
| 1 | H25-O1-C2-C3 146°; C2-C3-C4-N5 -67°; C3-C4-N5-C6 176°; C4-N5-C6-C7 18°; S13-C14-N15-C16 82°; hydrogen bond O1-H···N15 1.93 Å; hydrogen bond N5-H···O1 2.00 Å | 0.000 |
| 2 | H25-O1-C2-C3 86°; C2-C3-C4-N5 177°; C3-C4-N5-C6 -63°; C4-N5-C6-C7 161°; S13-C14-N15-C16 76°; hydrogen bond O1-H···N15 2.07 Å | 0.101 |
| 3 | H25-O1-C2-C3 151°; C2-C3-C4-N5 176°; C3-C4-N5-C6 175°; C4-N5-C6-C7 -164°; S13-C14-N15-C16 69°; hydrogen bond O1-H···N15 2.00 Å | 0.117 |
| 4 | H25-O1-C2-C3 85°; C2-C3-C4-N5 167°; C3-C4-N5-C6 172°; C4-N5-C6-C7 20°; S13-C14-N15-C16 73°; hydrogen bond O1-H···N15 2.08 Å | 0.138 |

### CP(C)[P@@H]Cc1ccc(Cl)cc1

| conformer | shape | relative energy (eV) |
| --- | --- | --- |
| 1 | C1-P2-P4-C5 -88°; P2-P4-C5-C6 48°; P4-C5-C6-C7 -97° | 0.000 |
| 2 | C1-P2-P4-C5 -159°; P2-P4-C5-C6 -65°; P4-C5-C6-C7 105° | 0.010 |
| 3 | C1-P2-P4-C5 -25°; P2-P4-C5-C6 -76°; P4-C5-C6-C7 126° | 0.071 |
| 4 | C1-P2-P4-C5 -174°; P2-P4-C5-C6 169°; P4-C5-C6-C7 82° | 0.079 |
| 5 | C1-P2-P4-C5 -74°; P2-P4-C5-C6 -79°; P4-C5-C6-C7 -79° | 0.088 |

### C#CC[C@@H]1CC[C@@H]1C(C)C

| conformer | shape | relative energy (eV) |
| --- | --- | --- |
| 1 | C2-C3-C4-C5 -73°; C6-C7-C8-C9 61° | 0.000 |
| 2 | C2-C3-C4-C5 179°; C6-C7-C8-C9 175° | 0.034 |
| 3 | C2-C3-C4-C5 43°; C6-C7-C8-C9 59° | 0.036 |
| 4 | C2-C3-C4-C5 -61°; C6-C7-C8-C9 -177° | 0.090 |
| 5 | C2-C3-C4-C5 -171°; C6-C7-C8-C9 -177° | 0.093 |